# Heats of reaction, calculated (gas phase, 298.15 K, from a machine-learned potential, ±0.04 eV)

| reaction | type | reaction enthalpy (eV) |
| --- | --- | --- |
| CC(=O)Nc1ccc2nc(C3CC3)[nH]c2c1 + chlorine (ClCl) ⇌ CC(=O)Nc1ccc2nc(C3CC3)[nH]c2c1Cl + hydrogen chloride (Cl) | chlorination of the aromatic ring | -1.251 |
| CC(=O)Nc1ccc2nc(C3CC3)[nH]c2c1 + chlorine (ClCl) ⇌ CC(=O)Nc1ccc2nc(C3CC3Cl)[nH]c2c1 + hydrogen chloride (Cl) | chlorination of a saturated carbon | -1.218 |
| CC(=O)Nc1ccc2nc(C3CC3)[nH]c2c1 + chlorine (ClCl) ⇌ CC(=O)Nc1cc2[nH]c(C3CC3)nc2cc1Cl + hydrogen chloride (Cl) | chlorination of the aromatic ring | -1.303 |
| CC(=O)Nc1ccc2nc(C3CC3)[nH]c2c1 + chlorine (ClCl) ⇌ CC(=O)Nc1ccc2nc(C3(Cl)CC3)[nH]c2c1 + hydrogen chloride (Cl) | chlorination of a saturated carbon | -1.249 |
| CC(=O)Nc1ccc2nc(C3CC3)[nH]c2c1 + nitric acid (O[N+](=O)[O-]) ⇌ CC(=O)Nc1cc2[nH]c(C3CC3)nc2cc1[N+](=O)[O-] + water (O) | nitration of the aromatic ring with nitric acid | -1.354 |
| CC(=O)Nc1ccc2nc(C3CC3)[nH]c2c1 + water (O) ⇌ acetic acid (CC(=O)O) + Nc1ccc2nc(C3CC3)[nH]c2c1 | hydrolysis of the C(=O)-N bond | 0.140 |
| CC(=O)Nc1ccc2nc(C3CC3)[nH]c2c1 + methane (C) ⇌ ethane (CC) + O=CNc1ccc2nc(C3CC3)[nH]c2c1 | exchange of groups with methane | 0.368 |
| CC(=O)Nc1ccc2nc(C3CC3)[nH]c2c1 + hydrogen ([H][H]) ⇌ CC(=O)Nc1ccc2nc(C(C)C)[nH]c2c1 | opening of the three-membered ring with hydrogen | -1.563 |
| OB(O)C1CCC(SCC(F)F)CS1 + chlorine (ClCl) ⇌ OB(O)C1CCC(SCC(F)F)C(Cl)S1 + hydrogen chloride (Cl) | chlorination of a saturated carbon | -0.975 |
| OB(O)C1CCC(SCC(F)F)CS1 + methane (C) ⇌ CCSC1CCC(B(O)O)SC1 + FCF | exchange of groups with methane | 0.499 |
| OB(O)C1CCC(SCC(F)F)CS1 + methane (C) ⇌ CC(F)F + CSC1CCC(B(O)O)SC1 | exchange of groups with methane | 0.132 |
| OB(O)C1CCC(SCC(F)F)CS1 + hydrogen peroxide (OO) ⇌ O=S1CC(SCC(F)F)CCC1B(O)O + water (O) | oxidation of the sulfur atom with hydrogen peroxide | -2.271 |
| OB(O)C1CCC(SCC(F)F)CS1 + chlorine (ClCl) ⇌ OB(O)C1CCC(SCC(F)(F)Cl)CS1 + hydrogen chloride (Cl) | chlorination of a saturated carbon | -1.070 |
| CC(=O)OC(C#N)Cc1ccc(N)cc1 + water (O) ⇌ CC(=O)OC(Cc1ccc(N)cc1)C(N)=O | addition of water to the C≡N bond | -0.976 |
| CC(=O)OC(C#N)Cc1ccc(N)cc1 + nitric acid (O[N+](=O)[O-]) ⇌ CC(=O)OC(C#N)Cc1ccc(N)c([N+](=O)[O-])c1 + water (O) | nitration of the aromatic ring with nitric acid | -1.409 |
| CC(=O)OC(C#N)Cc1ccc(N)cc1 + chlorine (ClCl) ⇌ CC(=O)OC(C#N)Cc1ccc(N)cc1Cl + hydrogen chloride (Cl) | chlorination of the aromatic ring | -1.304 |
| CC(=O)OC(C#N)Cc1ccc(N)cc1 + chlorine (ClCl) ⇌ N#CC(Cc1ccc(N)cc1)OC(=O)CCl + hydrogen chloride (Cl) | chlorination of a saturated carbon | -0.956 |
| CC(=O)OC(C#N)Cc1ccc(N)cc1 + chlorine (ClCl) ⇌ CC(=O)OC(Cl)(C#N)Cc1ccc(N)cc1 + hydrogen chloride (Cl) | chlorination of a saturated carbon | -1.041 |
| CC(=O)OC(C#N)Cc1ccc(N)cc1 + methane (C) ⇌ ethane (CC) + N#CC(Cc1ccc(N)cc1)OC=O | exchange of groups with methane | 0.462 |
| CC(=O)OC(C#N)Cc1ccc(N)cc1 + chlorine (ClCl) ⇌ CC(=O)OC(C#N)Cc1ccc(N)c(Cl)c1 + hydrogen chloride (Cl) | chlorination of the aromatic ring | -1.314 |
| CC(=O)OC(C#N)Cc1ccc(N)cc1 + water (O) ⇌ acetic acid (CC(=O)O) + N#CC(O)Cc1ccc(N)cc1 | hydrolysis of the C(=O)-O bond | 0.052 |
| Cc1cccnc1N + nitric acid (O[N+](=O)[O-]) ⇌ Cc1ccc([N+](=O)[O-])nc1N + water (O) | nitration of the aromatic ring with nitric acid | -1.308 |
| Cc1cccnc1N + chlorine (ClCl) ⇌ Cc1c(Cl)ccnc1N + hydrogen chloride (Cl) | chlorination of the aromatic ring | -1.279 |
| Cc1cccnc1N + chlorine (ClCl) ⇌ Nc1ncccc1CCl + hydrogen chloride (Cl) | chlorination of a saturated carbon | -1.224 |
| Cc1cccnc1N + chlorine (ClCl) ⇌ Cc1ccc(Cl)nc1N + hydrogen chloride (Cl) | chlorination of the aromatic ring | -1.350 |
| Cc1cccnc1N + nitric acid (O[N+](=O)[O-]) ⇌ Cc1c([N+](=O)[O-])ccnc1N + water (O) | nitration of the aromatic ring with nitric acid | -1.151 |
| COCOC(=O)OCOC(F)(F)F + water (O) ⇌ COCOC(=O)O + OCOC(F)(F)F | hydrolysis of the C(=O)-O bond | -0.014 |
| COCOC(=O)OCOC(F)(F)F + chlorine (ClCl) ⇌ O=C(OCOCCl)OCOC(F)(F)F + hydrogen chloride (Cl) | chlorination of a saturated carbon | -1.230 |
| COCOC(=O)OCOC(F)(F)F + chlorine (ClCl) ⇌ COCOC(=O)OC(Cl)OC(F)(F)F + hydrogen chloride (Cl) | chlorination of a saturated carbon | -1.118 |
| COCOC(=O)OCOC(F)(F)F + water (O) ⇌ COCO + O=C(O)OCOC(F)(F)F | hydrolysis of the C(=O)-O bond | 0.070 |
| OC1CCCC(C(F)(F)F)N1 ⇌ O=C1CCCC(C(F)(F)F)N1 + hydrogen ([H][H]) | loss of hydrogen from the alcohol | 0.144 |
| OC1CCCC(C(F)(F)F)N1 ⇌ FC(F)(F)C1CCC=CN1 + water (O) | loss of water | 0.469 |
| OC1CCCC(C(F)(F)F)N1 + chlorine (ClCl) ⇌ OC1CC(Cl)CC(C(F)(F)F)N1 + hydrogen chloride (Cl) | chlorination of a saturated carbon | -1.337 |
| OC1CCCC(C(F)(F)F)N1 + methane (C) ⇌ CC1CCCC(O)N1 + fluoroform (FC(F)F) | exchange of groups with methane | 0.312 |
| OC1CCCC(C(F)(F)F)N1 + chlorine (ClCl) ⇌ OC1NC(C(F)(F)F)CCC1Cl + hydrogen chloride (Cl) | chlorination of a saturated carbon | -1.312 |